**Bonds broken and formed (computed, isolated molecules, 298.15 K, bond dissociation enthalpies in kJ/mol, ±1.7 kJ/mol)**

OCC=S + N → NC(=S)CO + [H][H]; broken C-H in OCC=S 391.9, N-H in N 448.6; formed C-N in NC(=S)CO 417.5, H-H in [H][H] 435.4; ΔH 840.5 - 852.9 = -12.4 kJ/mol